One bond to hydrogen stretched or pressed: computed positions (Å) and forces (eV/Å, ±0.009); atoms in the order of the SMILES, hydrogens last

molecule	bond	relaxed length (Å)	length (Å)	force on H, away from its neighbour (eV/Å)	energy above the relaxed shape (eV)
C=C(C)C/C=C/OC	C6–H17	1.082	1.191	-2.789	0.167

C=C(C)C/C=C/OC

atom x y z Fx Fy Fz
C1 1.469 -0.343 2.472 0.014 0.025 0.012
C2 0.490 0.189 1.739 0.006 -0.001 0.012
C3 0.334 1.669 1.558 0.007 -0.026 -0.030
C4 -0.522 -0.677 1.031 0.027 -0.003 0.005
C5 -0.372 -0.618 -0.463 -0.093 0.031 0.077
C6 -1.335 -0.143 -1.255 -2.247 0.862 0.814
O7 -1.323 -0.030 -2.606 -0.132 0.037 0.138
C8 -0.146 -0.479 -3.246 0.054 -0.053 0.032
H9 1.559 -1.414 2.595 -0.005 -0.007 -0.002
H10 2.202 0.279 2.970 -0.014 -0.010 -0.011
H11 0.358 1.932 0.499 -0.001 0.001 0.012
H12 -0.633 1.998 1.943 -0.024 0.011 0.007
H13 1.117 2.218 2.074 0.017 0.004 0.010
H14 -1.530 -0.350 1.301 -0.011 -0.002 -0.011
H15 -0.411 -1.707 1.375 0.003 0.006 0.004
H16 0.568 -0.963 -0.872 -0.015 0.004 -0.019
H17 -2.370 0.249 -0.815 2.427 -0.916 -1.023
H18 -0.306 -0.345 -4.309 -0.009 0.012 -0.019
H19 0.718 0.106 -2.925 -0.001 -0.003 0.003
H20 0.036 -1.534 -3.028 -0.005 0.027 -0.012